A relaxed molecule: calculated positions (bohr); atoms in the order of the SMILES, hydrogens last

atom	x (bohr)	y (bohr)	z (bohr)
O1	-4.513	-0.989	3.153
C2	-2.716	-1.655	1.897
C3	-3.024	-3.379	-0.342
S4	-2.281	-6.597	0.593
C5	-0.063	-0.784	2.639
O6	-0.197	0.578	4.901
C7	1.050	0.783	0.523
C8	2.757	-0.272	-1.177
C9	3.721	1.142	-3.172
C10	2.959	3.637	-3.439
Cl11	4.152	5.423	-5.907
C12	1.271	4.733	-1.753
C13	0.321	3.294	0.224
H14	-4.944	-3.254	-1.053
H15	-1.689	-2.912	-1.833
H16	-4.110	-6.790	2.327
H17	1.094	-2.480	2.887
H18	-1.961	0.586	5.377
H19	3.365	-2.211	-0.935
H20	5.056	0.336	-4.488
H21	0.719	6.682	-1.995
H22	-0.968	4.132	1.570

Bonds of each atom but hydrogen, with their lengths:
O1: C2 2.291
C2: O1 2.291, C3 2.843, C5 2.889
C3: C2 2.843, S4 3.432, H14 2.051, H15 2.055
S4: C3 3.432, H16 2.528
C5: C2 2.889, O6 2.644, C7 2.859, H17 2.068
O6: C5 2.644, H18 1.827
C7: C5 2.859, C8 2.630, C13 2.632
C8: C7 2.630, C9 2.628, H19 2.046
C9: C8 2.628, C10 2.622, H20 2.041
C10: C9 2.622, Cl11 3.272, C12 2.625
Cl11: C10 3.272
C12: C10 2.625, C13 2.623, H21 2.040
C13: C7 2.632, C12 2.623, H22 2.043

Double bond: O1=C2
Aromatic bonds: C7:C8, C7:C13, C8:C9, C9:C10, C10:C12, C12:C13

SMILES: O=C(CS)[C@H](O)c1ccc(Cl)cc1